# Bond dissociation enthalpies, calculated (gas phase, 298.15 K, some bonds left out, machine-learned potential, ±0.4 kcal/mol)

## C=CCNC=CO

bond: radicals formed, bond dissociation enthalpy (kcal/mol)
C-N: allyl radical ([CH2]C=C) + [NH]C=CO, 44.9
O-H: C=CCNC=C[O] + hydrogen atom ([H]), 67.7
N-H: C=CC[N]C=CO + hydrogen atom ([H]), 75.0
C-H: C=C[CH]NC=CO + hydrogen atom ([H]), 76.0
C-C: vinyl radical ([CH]=C) + [CH2]NC=CO, 91.3
C-N: C=CC[NH] + [CH]=CO, 98.1
C-H: C=CCN[C]=CO + hydrogen atom ([H]), 105.9
C-O: [CH]=CNCC=C + hydroxyl radical ([OH]), 107.2
C-H: C=[C]CNC=CO + hydrogen atom ([H]), 107.6
C-H: C=CCNC=[C]O + hydrogen atom ([H]), 110.7
C-H: [CH]=CCNC=CO + hydrogen atom ([H]), 111.5

## NC(CS)CCl

C-C: N[CH]CCl + [CH2]S, 75.0
C-S: [CH2]C(N)CCl + sulfanyl radical ([SH]), 75.5
C-C: N[CH]CS + [CH2]Cl, 81.2
C-Cl: [CH2]C(N)CS + chlorine atom ([Cl]), 85.6
C-N: amino radical ([NH2]) + SC[CH]CCl, 85.7
S-H: NC(C[S])CCl + hydrogen atom ([H]), 87.1
C-H: N[C](CS)CCl + hydrogen atom ([H]), 88.1
C-H: NC([CH]S)CCl + hydrogen atom ([H]), 95.3
C-H: NC([CH]Cl)CS + hydrogen atom ([H]), 98.6
N-H: [NH]C(CS)CCl + hydrogen atom ([H]), 101.9

## NCC(C=O)C[SiH3]

C-C: [CH2]N + O=C[CH]C[SiH3], 70.2
C-C: NC[CH]C=O + [CH2][SiH3], 78.4
C-C: NC[CH]C[SiH3] + formyl radical ([CH]=O), 81.5
C-H: NC[C](C=O)C[SiH3] + hydrogen atom ([H]), 85.6
C-Si: [CH2]C(C=O)CN + [SiH3], 85.9
C-N: amino radical ([NH2]) + [CH2]C(C=O)C[SiH3], 87.7
C-H: NCC([C]=O)C[SiH3] + hydrogen atom ([H]), 89.8
C-H: N[CH]C(C=O)C[SiH3] + hydrogen atom ([H]), 91.9
Si-H: NCC(C=O)C[SiH2] + hydrogen atom ([H]), 92.5
C-H: NCC([CH][SiH3])C=O + hydrogen atom ([H]), 96.1
N-H: [NH]CC(C=O)C[SiH3] + hydrogen atom ([H]), 100.6

## O=C1CCC(Br)N1

C-Br: O=C1CC[CH]N1 + bromine atom ([Br]), 67.1
C-H: O=C1CC[C](Br)N1 + hydrogen atom ([H]), 95.7
C-H: O=C1[CH]CC(Br)N1 + hydrogen atom ([H]), 96.1
C-H: O=C1C[CH]C(Br)N1 + hydrogen atom ([H]), 96.5
N-H: O=C1CCC(Br)[N]1 + hydrogen atom ([H]), 110.8

## COCCCC(F)(F)F

C-O: methyl radical ([CH3]) + [O]CCCC(F)(F)F, 84.5
C-O: methoxy radical (C[O]) + [CH2]CCC(F)(F)F, 86.6
C-C: [CH2]OC + [CH2]CC(F)(F)F, 88.0
C-C: [CH2]COC + [CH2]C(F)(F)F, 94.3
C-H: CO[CH]CCC(F)(F)F + hydrogen atom ([H]), 95.3
C-H: [CH2]OCCCC(F)(F)F + hydrogen atom ([H]), 96.6
C-H: COC[CH]CC(F)(F)F + hydrogen atom ([H]), 100.8
C-H: COCC[CH]C(F)(F)F + hydrogen atom ([H]), 102.3
C-C: [CH2]CCOC + F[C](F)F, 102.3
C-F: COCCC[C](F)F + fluorine atom ([F]), 128.0

## O=C(CCl)OO

O-O: [O]C(=O)CCl + hydroxyl radical ([OH]), 44.8
C-Cl: [CH2]C(=O)OO + chlorine atom ([Cl]), 74.5
C-O: O=[C]CCl + [O]O, 79.0
C-H: O=C([CH]Cl)OO + hydrogen atom ([H]), 91.0
O-H: [O]OC(=O)CCl + hydrogen atom ([H]), 96.2

## c1ncc2ncoc2n1

C-H: [c]1ncnc2ocnc12 + hydrogen atom ([H]), 108.2
C-H: [c]1ncc2ncoc2n1 + hydrogen atom ([H]), 110.2
C-H: [c]1nc2cncnc2o1 + hydrogen atom ([H]), 118.5

## CSCC(=N)C(C)=O

C-S: C[S] + [CH2]C(=N)C(C)=O, 64.6
C-S: methyl radical ([CH3]) + CC(=O)C(=N)C[S], 74.4
C-C: [CH2]SC + CC(=O)[C]=N, 82.7
C-C: CSC[C]=N + acetyl radical (C[C]=O), 82.9
C-H: CS[CH]C(=N)C(C)=O + hydrogen atom ([H]), 83.5
C-C: CSCC(=N)[C]=O + methyl radical ([CH3]), 87.3
N-H: CSCC(=[N])C(C)=O + hydrogen atom ([H]), 90.8
C-H: [CH2]SCC(=N)C(C)=O + hydrogen atom ([H]), 94.5
C-H: [CH2]C(=O)C(=N)CSC + hydrogen atom ([H]), 95.6